Computed isomers (isolated molecules, 298.15 K, ±0.9 kJ/mol):

**C13H18N4O**

isomer                                  enthalpy above the lowest of these (kJ/mol)
C(=N\[C@@]12CNC[C@H]1CCCCO2)/c1ccncn1   0.0
C(=N\[C@@]12CNC[C@@H]1CCCCO2)/c1ccncn1  1.0
C(=N/[C@@]12CNC[C@@H]1CCCCO2)/c1ccncn1  25.2
C(=N/[C@@]12CNC[C@H]1CCCCO2)/c1ccncn1   33.3

**C7H13BrO2Si**

isomer                       enthalpy above the lowest of these (kJ/mol)
C[Si](C)(C)CC(=O)/C=C(\O)Br  0.0
C[Si](C)(C)CC(=O)/C=C(/O)Br  52.5

**C11H16O**

isomer                      enthalpy above the lowest of these (kJ/mol)
C=C[C@@H]1CCCC[C@@H]1C#COC  0.0
C=C[C@@H]1CCCC[C@H]1C#COC   0.8